Bond strengths (computed, gas phase, 298.15 K, some bonds left out, from a machine-learned potential, ±0.5 kcal/mol):

C=CC1CCC(=O)C(C(C)=O)C1

bond	radicals formed	bond dissociation enthalpy (kcal/mol)
C-C	vinyl radical ([CH]=C) + CC(=O)C1C[CH]CCC1=O	99.9
C-C	C=CC1C[CH]C(=O)CC1 + acetyl radical (C[C]=O)	73.9
C-C	C=CC1CCC(=O)C([C]=O)C1 + methyl radical ([CH3])	85.0
C-H	[CH]=CC1CCC(=O)C(C(C)=O)C1 + hydrogen atom ([H])	111.2
C-H	C=[C]C1CCC(=O)C(C(C)=O)C1 + hydrogen atom ([H])	108.2
C-H	C=C[C]1CCC(=O)C(C(C)=O)C1 + hydrogen atom ([H])	83.9
C-H	C=CC1[CH]CC(=O)C(C(C)=O)C1 + hydrogen atom ([H])	99.3
C-H	C=CC1C[CH]C(=O)C(C(C)=O)C1 + hydrogen atom ([H])	91.2
C-H	C=CC1CCC(=O)[C](C(C)=O)C1 + hydrogen atom ([H])	87.8
C-H	[CH2]C(=O)C1CC(C=C)CCC1=O + hydrogen atom ([H])	97.4
C-H	C=CC1[CH]C(C(C)=O)C(=O)CC1 + hydrogen atom ([H])	98.7

C#CCC(=O)Br

bond	radicals formed	bond dissociation enthalpy (kcal/mol)
C-C	[C]#C + [CH2]C(=O)Br	117.6
C-Br	C#CC[C]=O + bromine atom ([Br])	68.8
C-H	[C]#CCC(=O)Br + hydrogen atom ([H])	134.1
C-H	C#C[CH]C(=O)Br + hydrogen atom ([H])	85.1

CBc1ccc(Cl)cc1

bond	radicals formed	bond dissociation enthalpy (kcal/mol)
C-B	methyl radical ([CH3]) + [BH]c1ccc(Cl)cc1	105.4
C-B	[BH]C + Clc1cc[c]cc1	119.8
C-H	[CH2]Bc1ccc(Cl)cc1 + hydrogen atom ([H])	95.0

CCC(=O)S

bond	radicals formed	bond dissociation enthalpy (kcal/mol)
C-C	methyl radical ([CH3]) + [CH2]C(=O)S	85.6
C-C	ethyl radical ([CH2]C) + O=[C]S	81.3
C-S	CC[C]=O + sulfanyl radical ([SH])	74.4
C-H	[CH2]CC(=O)S + hydrogen atom ([H])	102.0
C-H	C[CH]C(=O)S + hydrogen atom ([H])	92.1
S-H	CCC(=O)[S] + hydrogen atom ([H])	88.7

3-chloromethylpyridine (ClCc1cccnc1)

bond	radicals formed	bond dissociation enthalpy (kcal/mol)
C-Cl	chlorine atom ([Cl]) + [CH2]c1cccnc1	71.3
C-C	[CH2]Cl + [c]1cccnc1	100.8
C-H	Cl[CH]c1cccnc1 + hydrogen atom ([H])	86.3
C-H	ClCc1[c]ccnc1 + hydrogen atom ([H])	112.5
C-H	ClCc1c[c]cnc1 + hydrogen atom ([H])	113.3
C-H	ClCc1cc[c]nc1 + hydrogen atom ([H])	107.6
C-H	ClCc1[c]nccc1 + hydrogen atom ([H])	107.3

CC(=O)NCCCCCC#N

bond	radicals formed	bond dissociation enthalpy (kcal/mol)
C-C	methyl radical ([CH3]) + N#CCCCCCN[C]=O	88.9
C-N	acetyl radical (C[C]=O) + N#CCCCCC[NH]	97.5
C-N	CC([NH])=O + [CH2]CCCCC#N	97.5
C-C	[CH2]NC(C)=O + [CH2]CCCC#N	84.7
C-C	[CH2]CNC(C)=O + [CH2]CCC#N	91.9
C-C	[CH2]CCNC(C)=O + [CH2]CC#N	92.3
C-C	[CH2]CCCNC(C)=O + [CH2]C#N	85.1
C-C	[CH2]CCCCNC(C)=O + [C]#N	123.0
C-H	[CH2]C(=O)NCCCCCC#N + hydrogen atom ([H])	99.1
N-H	CC(=O)[N]CCCCCC#N + hydrogen atom ([H])	107.8
C-H	CC(=O)N[CH]CCCCC#N + hydrogen atom ([H])	95.5
C-H	CC(=O)NC[CH]CCCC#N + hydrogen atom ([H])	99.5
C-H	CC(=O)NCC[CH]CCC#N + hydrogen atom ([H])	98.5
C-H	CC(=O)NCCC[CH]CC#N + hydrogen atom ([H])	99.5
C-H	CC(=O)NCCCC[CH]C#N + hydrogen atom ([H])	93.4

FC(F)(F)c1ccc(C2C=CCCC2[SiH3])cc1

bond	radicals formed	bond dissociation enthalpy (kcal/mol)
C-F	fluorine atom ([F]) + F[C](F)c1ccc(C2C=CCCC2[SiH3])cc1	119.4
C-C	F[C](F)F + [SiH3]C1CCC=CC1c1cc[c]cc1	111.0
C-C	FC(F)(F)c1cc[c]cc1 + [SiH3]C1[CH]C=CCC1	86.2
C-Si	FC(F)(F)c1ccc(C2[CH]CCC=C2)cc1 + [SiH3]	83.2
C-H	FC(F)(F)c1[c]cc(C2C=CCCC2[SiH3])cc1 + hydrogen atom ([H])	114.1
C-H	FC(F)(F)c1c[c]c(C2C=CCCC2[SiH3])cc1 + hydrogen atom ([H])	113.2
C-H	FC(F)(F)c1ccc([C]2C=CCCC2[SiH3])cc1 + hydrogen atom ([H])	76.0
C-H	FC(F)(F)c1ccc(C2[C]=CCCC2[SiH3])cc1 + hydrogen atom ([H])	109.7
C-H	FC(F)(F)c1ccc(C2C=[C]CCC2[SiH3])cc1 + hydrogen atom ([H])	109.2
C-H	FC(F)(F)c1ccc(C2C=C[CH]CC2[SiH3])cc1 + hydrogen atom ([H])	83.9
C-H	FC(F)(F)c1ccc(C2C=CC[CH]C2[SiH3])cc1 + hydrogen atom ([H])	97.0
C-H	FC(F)(F)c1ccc(C2C=CCC[C]2[SiH3])cc1 + hydrogen atom ([H])	94.3
Si-H	FC(F)(F)c1ccc(C2C=CCCC2[SiH2])cc1 + hydrogen atom ([H])	92.2